# Electron affinities of radicals, computed (gas phase, 298.15 K, ±0.7 kcal/mol)

radical,anion,electron affinity (kcal/mol)
O=C(OC1CCC(F)C1)[C]1CCCCCc2[nH]cnc21,O=C(OC1CCC(F)C1)[C-]1CCCCCc2[nH]cnc21,41.9
O=C(OC1CCC(F)C1)C1CCCCCC2=C1N=C[N]2,O=C(OC1CCC(F)C1)C1CCCCCc2[n-]cnc21,65.8